Calculated conformers (gas phase, atoms numbered as in the SMILES, hydrogens last, from a machine-learned potential, ±0.1 kcal/mol):

C/C=N\OC(=O)CS

conformer: shape | relative energy (kcal/mol)
1: C2-N3-O4-C5 -180°; N3-O4-C5-O6 178°; O4-C5-C7-S8 -78°; C5-C7-S8-H15 75° | 0.00
2: C2-N3-O4-C5 -175°; N3-O4-C5-O6 -177°; O4-C5-C7-S8 77°; C5-C7-S8-H15 68° | 0.14
3: C2-N3-O4-C5 179°; N3-O4-C5-O6 178°; O4-C5-C7-S8 -170°; C5-C7-S8-H15 -30° | 0.50
4: C2-N3-O4-C5 -176°; N3-O4-C5-O6 4°; O4-C5-C7-S8 78°; C5-C7-S8-H15 -67° | 1.24
5: C2-N3-O4-C5 180°; N3-O4-C5-O6 0°; O4-C5-C7-S8 180°; C5-C7-S8-H15 -180° | 2.25

CC(C)(C)c1ncc(CN)cn1

1: C1-C2-C5-N6 154°; C7-C8-C9-N10 -50°; C8-C9-N10-H25 176° | 0.00
2: C1-C2-C5-N6 -31°; C7-C8-C9-N10 -89°; C8-C9-N10-H25 -58° | 0.28

COCc1nccc([C@H]2CO2)n1

1: C1-O2-C3-C4 -74°; O2-C3-C4-N5 94°; C7-C8-C9-C10 -55° | 0.00
2: C1-O2-C3-C4 69°; O2-C3-C4-N5 -109°; C7-C8-C9-C10 -54° | 0.00
3: C1-O2-C3-C4 75°; O2-C3-C4-N5 82°; C7-C8-C9-C10 -55° | 0.16
4: C1-O2-C3-C4 -73°; O2-C3-C4-N5 -85°; C7-C8-C9-C10 -55° | 0.19
5: C1-O2-C3-C4 180°; O2-C3-C4-N5 88°; C7-C8-C9-C10 -56° | 0.24

O=C(Nc1ccccc1)[C@H](O)[C@]12CCC[C@H]1CCNC2

1: O1-C2-N3-C4 1°; C2-N3-C4-C5 -6°; O1-C2-C10-O11 -177°; C2-C10-O11-H28 -94°; C2-C10-C12-C13 -60°; C10 on C12 axial; C13 on C12 equatorial; C15 on C16 axial; hydrogen bond N3-H···O11 1.99 Å; hydrogen bond O11-H···N19 1.85 Å | 0.00
2: O1-C2-N3-C4 -1°; C2-N3-C4-C5 -178°; O1-C2-C10-O11 -167°; C2-C10-O11-H28 167°; C2-C10-C12-C13 29°; C10 on C12 axial; C13 on C12 equatorial; C15 on C16 axial; hydrogen bond N3-H···O11 2.01 Å | 3.65
3: O1-C2-N3-C4 -2°; C2-N3-C4-C5 -178°; O1-C2-C10-O11 -162°; C2-C10-O11-H28 90°; C2-C10-C12-C13 66°; C10 on C12 axial; C13 on C12 equatorial; C15 on C16 axial; hydrogen bond N3-H···O11 2.08 Å | 4.29
4: O1-C2-N3-C4 5°; C2-N3-C4-C5 178°; O1-C2-C10-O11 34°; C2-C10-O11-H28 -29°; C2-C10-C12-C13 69°; C10 on C12 axial; C13 on C12 equatorial; C15 on C16 axial; hydrogen bond O11-H···O1 2.12 Å | 4.47
5: O1-C2-N3-C4 0°; C2-N3-C4-C5 -5°; O1-C2-C10-O11 -164°; C2-C10-O11-H28 -175°; C2-C10-C12-C13 -74°; C10 on C12 equatorial; C13 on C12 axial; C15 on C16 equatorial; hydrogen bond N3-H···O11 1.99 Å | 5.55

O=C(Nc1ccccc1)[C@H](O)[C@@]12CCC[C@H]1CCNC2

1: O1-C2-N3-C4 8°; C2-N3-C4-C5 174°; O1-C2-C10-O11 25°; C2-C10-O11-H28 -18°; C2-C10-C12-C13 84°; C10 on C12 axial; C13 on C12 equatorial; C15 on C16 equatorial; hydrogen bond N3-H···N19 2.08 Å; hydrogen bond O11-H···O1 1.98 Å | 0.00
2: O1-C2-N3-C4 -9°; C2-N3-C4-C5 19°; O1-C2-C10-O11 -131°; C2-C10-O11-H28 56°; C2-C10-C12-C13 -146°; C10 on C12 axial; C13 on C12 equatorial; C15 on C16 equatorial; hydrogen bond N3-H···N19 2.01 Å | 4.25
3: O1-C2-N3-C4 -11°; C2-N3-C4-C5 11°; O1-C2-C10-O11 -157°; C2-C10-O11-H28 75°; C2-C10-C12-C13 -166°; C10 on C12 axial; C13 on C12 equatorial; C15 on C16 equatorial | 6.05
4: O1-C2-N3-C4 1°; C2-N3-C4-C5 -4°; O1-C2-C10-O11 176°; C2-C10-O11-H28 -86°; C2-C10-C12-C13 50°; C10 on C12 axial; C13 on C12 equatorial; C15 on C16 equatorial; hydrogen bond N3-H···O11 2.03 Å | 6.07

O=C(Nc1ccccc1)[C@H](O)[C@@]12CCC[C@@H]1CCNC2

1: O1-C2-N3-C4 1°; C2-N3-C4-C5 174°; O1-C2-C10-O11 -166°; C2-C10-O11-H28 -139°; C2-C10-C12-C13 -70°; C10 on C12 axial; C13 on C12 equatorial; C15 on C16 axial; hydrogen bond N3-H···O11 1.96 Å; hydrogen bond O11-H···N19 1.78 Å | 0.00
2: O1-C2-N3-C4 7°; C2-N3-C4-C5 -6°; O1-C2-C10-O11 25°; C2-C10-O11-H28 -20°; C2-C10-C12-C13 77°; C10 on C12 axial; C13 on C12 equatorial; C15 on C16 axial; hydrogen bond N3-H···N19 2.19 Å; hydrogen bond O11-H···O1 2.04 Å | 1.75
3: O1-C2-N3-C4 5°; C2-N3-C4-C5 176°; O1-C2-C10-O11 19°; C2-C10-O11-H28 -14°; C2-C10-C12-C13 71°; hydrogen bond N3-H···N19 2.07 Å; hydrogen bond O11-H···O1 1.98 Å | 2.69
4: O1-C2-N3-C4 -1°; C2-N3-C4-C5 0°; O1-C2-C10-O11 -154°; C2-C10-O11-H28 80°; C2-C10-C12-C13 71°; C10 on C12 axial; C13 on C12 equatorial; C15 on C16 axial | 6.26
5: O1-C2-N3-C4 9°; C2-N3-C4-C5 -8°; O1-C2-C10-O11 33°; C2-C10-O11-H28 -23°; C2-C10-C12-C13 -178°; C10 on C12 axial; C13 on C12 equatorial; C15 on C16 axial; hydrogen bond O11-H···O1 2.07 Å | 6.59